Computed proton affinities (isolated molecules, 298.15 K, ±2 kJ/mol)

NS(=O)(=O)c1ccon1

ion formed: atom, proton affinity (kJ/mol)
- NS(=O)(=O)c1cco[nH+]1: N, 826.2
- NS(=O)(=[OH+])c1ccon1: O, 776.1

CC(=O)c1cccc(C=CCCO)c1

- CC(=[OH+])c1cccc(C=CCCO)c1: O, 893.1